Computed geometry and vibrations (isolated molecules, Å, at the energy minimum)

C[C@H](CNN)c1ncc(NN)n1CCC[C@]12CCN[C@@H]1CCNC2, C16H32N8

Harmonic vibrations (cm^-1): 8, 18, 31, 45, 61, 68, 89, 93, 104, 129, 150, 156, 174, 178, 190, 216, 226, 237, 256, 263, 293, 315, 331, 346, 352, 364, 387, 404, 419, 429, 444, 459, 489, 499, 526, 553, 581, 601, 641, 680, 689, 712, 725, 752, 773, 787, 796, 811, 826, 829, 833, 860, 873, 882, 891, 914, 918, 920, 938, 945, 978, 987, 994, 1002, 1030, 1038, 1046, 1059, 1073, 1076, 1103, 1118, 1134, 1143, 1147, 1153, 1161, 1168, 1173, 1176, 1191, 1205, 1212, 1229, 1233, 1243, 1263, 1265, 1288, 1292, 1296, 1301, 1317, 1318, 1321, 1329, 1340, 1340, 1345, 1350, 1360, 1366, 1388, 1389, 1394, 1413, 1414, 1417, 1420, 1426, 1446, 1468, 1470, 1479, 1486, 1488, 1494, 1499, 1501, 1502, 1503, 1511, 1520, 1521, 1530, 1534, 1538, 1607, 1671, 1680, 2884, 2936, 2937, 3026, 3029, 3035, 3043, 3046, 3048, 3048, 3051, 3068, 3072, 3083, 3087, 3087, 3089, 3103, 3106, 3114, 3123, 3124, 3162, 3247, 3435, 3453, 3477, 3539, 3547, 3559, 3565, 3579
Zero-point energy: 1328 kJ/mol
Entropy at 298.15 K (vibrations below 60 cm^-1 counted as 60): 682.6 J/(mol K)
Rotational constants (GHz): 0.349, 0.138, 0.112

56
C[C@H](CNN)c1ncc(NN)n1CCC[C@]12CCN[C@@H]1CCNC2 C16H32N8
C 2.835 -1.565 -1.064
C 1.610 -1.135 -1.875
C 1.397 -1.963 -3.170
N 2.151 -1.612 -4.356
N 3.562 -1.704 -4.119
C 1.645 0.334 -2.157
N 2.578 0.930 -2.880
C 2.245 2.263 -2.897
C 1.107 2.473 -2.168
N 0.354 3.616 -1.858
N -0.675 3.938 -2.810
N 0.719 1.229 -1.707
C -0.334 1.008 -0.728
C 0.213 1.095 0.690
C -0.832 0.999 1.799
C -1.599 -0.336 1.902
C -2.884 -0.279 1.066
C -3.851 0.537 1.959
N -3.234 0.546 3.306
C -2.242 -0.518 3.284
C -1.232 -0.572 4.410
C -0.256 -1.703 4.086
N 0.319 -1.521 2.753
C -0.691 -1.540 1.696
H 2.842 -1.068 -0.093
H 3.756 -1.321 -1.584
H 2.815 -2.642 -0.902
H 0.730 -1.336 -1.259
H 1.604 -3.008 -2.939
H 0.344 -1.885 -3.453
H 1.927 -0.653 -4.599
H 3.895 -0.797 -3.799
H 3.993 -1.897 -5.012
H 2.839 2.992 -3.421
H 0.954 4.423 -1.788
H -1.513 3.449 -2.528
H -0.410 3.580 -3.723
H -1.091 1.776 -0.882
H -0.793 0.043 -0.935
H 0.716 2.060 0.778
H 0.980 0.331 0.831
H -1.554 1.810 1.686
H -0.310 1.191 2.733
H -3.269 -1.289 0.914
H -2.758 0.182 0.088
H -3.955 1.561 1.599
H -4.845 0.086 1.962
H -3.927 0.395 4.026
H -2.726 -1.511 3.255
H -1.726 -0.779 5.361
H -0.707 0.376 4.511
H -0.795 -2.660 4.167
H 0.559 -1.721 4.809
H 1.011 -2.238 2.583
H -0.182 -1.516 0.733
H -1.308 -2.453 1.719

C[C@H](CNN)c1ncc(NN)n1CCC[C@@]12CCN[C@@H]1CCNC2, C16H32N8

Harmonic vibrations (cm^-1): 23, 26, 28, 49, 57, 62, 69, 81, 105, 122, 142, 148, 167, 176, 184, 208, 222, 240, 244, 252, 279, 288, 300, 317, 341, 364, 383, 403, 408, 423, 456, 466, 486, 507, 532, 560, 563, 621, 634, 666, 688, 712, 724, 755, 759, 791, 799, 824, 826, 830, 851, 857, 864, 889, 894, 931, 936, 954, 958, 968, 979, 989, 1002, 1016, 1024, 1052, 1062, 1076, 1078, 1080, 1084, 1103, 1115, 1132, 1152, 1159, 1161, 1166, 1171, 1183, 1183, 1195, 1216, 1218, 1236, 1246, 1258, 1263, 1281, 1296, 1303, 1310, 1316, 1320, 1325, 1334, 1344, 1346, 1361, 1364, 1375, 1381, 1386, 1391, 1398, 1400, 1411, 1414, 1416, 1433, 1445, 1476, 1483, 1484, 1486, 1487, 1495, 1497, 1498, 1501, 1503, 1506, 1511, 1524, 1527, 1539, 1540, 1598, 1668, 1694, 2939, 2959, 2965, 2987, 3000, 3025, 3030, 3039, 3042, 3045, 3048, 3056, 3060, 3065, 3069, 3082, 3086, 3094, 3103, 3115, 3120, 3129, 3149, 3242, 3430, 3435, 3484, 3513, 3530, 3567, 3568, 3573
Zero-point energy: 1327 kJ/mol
Entropy at 298.15 K (vibrations below 60 cm^-1 counted as 60): 691.3 J/(mol K)
Rotational constants (GHz): 0.359, 0.138, 0.119

56
C[C@H](CNN)c1ncc(NN)n1CCC[C@@]12CCN[C@@H]1CCNC2 C16H32N8
C -0.022 -1.290 4.308
C -0.909 -0.370 3.475
C -1.864 0.404 4.381
N -2.611 1.413 3.644
N -1.772 2.545 3.392
C -1.686 -1.158 2.467
N -2.306 -2.292 2.734
C -2.908 -2.667 1.558
C -2.651 -1.746 0.576
N -3.010 -1.650 -0.780
N -2.170 -2.385 -1.692
N -1.872 -0.774 1.177
C -1.374 0.417 0.517
C -0.037 0.165 -0.162
C 0.441 1.389 -0.939
C 1.432 1.149 -2.083
C 2.027 2.487 -2.547
C 3.379 2.132 -3.174
N 3.675 0.774 -2.698
C 2.701 0.378 -1.676
C 2.553 -1.142 -1.669
C 1.867 -1.643 -2.930
N 0.576 -0.967 -3.079
C 0.778 0.466 -3.294
H 0.530 -0.716 5.052
H -0.629 -2.038 4.815
H 0.693 -1.816 3.676
H -0.284 0.359 2.955
H -1.292 0.849 5.207
H -2.585 -0.297 4.804
H -3.419 1.686 4.190
H -2.211 3.093 2.665
H -1.699 3.133 4.218
H -3.493 -3.568 1.480
H -3.949 -1.991 -0.912
H -1.395 -1.787 -1.959
H -1.775 -3.182 -1.201
H -2.118 0.696 -0.229
H -1.310 1.214 1.256
H -0.147 -0.679 -0.836
H 0.701 -0.121 0.592
H -0.430 1.897 -1.369
H 0.889 2.099 -0.238
H 1.366 3.012 -3.238
H 2.173 3.130 -1.678
H 4.147 2.850 -2.882
H 3.327 2.136 -4.265
H 4.622 0.682 -2.363
H 2.992 0.716 -0.670
H 3.546 -1.590 -1.594
H 1.987 -1.459 -0.794
H 2.520 -1.456 -3.791
H 1.691 -2.716 -2.859
H 0.095 -1.348 -3.884
H -0.191 0.933 -3.480
H 1.410 0.644 -4.175